**Computed reaction enthalpies from bond strengths (isolated molecules, 298.15 K, bond dissociation enthalpies in kcal/mol, ±0.6 kcal/mol)**

C=CCC=CC(=O)CC(=O)O + chlorine (ClCl) -> C=CC(Cl)C=CC(=O)CC(=O)O + hydrogen chloride (Cl): ΔH -27.6 kcal/mol
  broken: C-H in C=CCC=CC(=O)CC(=O)O 73.6, Cl-Cl in chlorine (ClCl) 57.8
  formed: C-Cl in C=CC(Cl)C=CC(=O)CC(=O)O 56.0, H-Cl in hydrogen chloride (Cl) 103.0

CC(C)c1ccc(CN)o1 + hydrogen peroxide (OO) -> water (O) + CC(C)c1cc(O)c(CN)o1: ΔH -65.3 kcal/mol
  broken: H-C in CC(C)c1ccc(CN)o1 119.3, O-O in hydrogen peroxide (OO) 50.1
  formed: H-O in water (O) 118.6, C-O in CC(C)c1cc(O)c(CN)o1 116.1